Conformers, calculated (isolated molecules, atoms numbered as in the SMILES, hydrogens last, ±0.4 kJ/mol)

C=Cc1cccc(S)c1:

conformer	shape	energy above the lowest (kJ/mol)
1	C1-C2-C3-C4 3°; C6-C7-S8-H16 3°	0.0
2	C1-C2-C3-C4 -176°; C6-C7-S8-H16 1°	0.0
3	C1-C2-C3-C4 -179°; C6-C7-S8-H16 179°	0.1

CNCC[C@@H]1C[C@@H](F)S[C@H]2c3c(C=O)n[nH]c3O[C@H]12:

conformer	shape	energy above the lowest (kJ/mol)
1	C1-N2-C3-C4 178°; N2-C3-C4-C5 -180°; C3-C4-C5-C6 -61°; C11-C12-C13-O14 -2°	0.0
2	C1-N2-C3-C4 -176°; N2-C3-C4-C5 67°; C3-C4-C5-C6 -153°; C11-C12-C13-O14 -2°	0.3
3	C1-N2-C3-C4 -71°; N2-C3-C4-C5 -63°; C3-C4-C5-C6 74°; C11-C12-C13-O14 -2°	1.4
4	C1-N2-C3-C4 179°; N2-C3-C4-C5 76°; C3-C4-C5-C6 -66°; C11-C12-C13-O14 -2°	2.4
5	C1-N2-C3-C4 179°; N2-C3-C4-C5 -180°; C3-C4-C5-C6 -153°; C11-C12-C13-O14 -1°	2.8

COCC/C(=N\C[C@@H]1CO1)OC:

conformer	shape	energy above the lowest (kJ/mol)
1	C1-O2-C3-C4 -177°; O2-C3-C4-C5 67°; C3-C4-C5-N6 -100°; C5-N6-C7-C8 -95°; N6-C7-C8-C9 152°	0.0
2	C1-O2-C3-C4 -177°; O2-C3-C4-C5 66°; C3-C4-C5-N6 -104°; C5-N6-C7-C8 133°; N6-C7-C8-C9 -98°	1.4
3	C1-O2-C3-C4 -179°; O2-C3-C4-C5 63°; C3-C4-C5-N6 -105°; C5-N6-C7-C8 169°; N6-C7-C8-C9 -97°	3.3
4	C1-O2-C3-C4 174°; O2-C3-C4-C5 -67°; C3-C4-C5-N6 102°; C5-N6-C7-C8 -170°; N6-C7-C8-C9 153°	5.9
5	C1-O2-C3-C4 82°; O2-C3-C4-C5 71°; C3-C4-C5-N6 -101°; C5-N6-C7-C8 -92°; N6-C7-C8-C9 156°	6.2

NC(=O)CS(=O)(=O)NCC=O:

conformer	shape	energy above the lowest (kJ/mol)
1	H12-N1-C2-O3 -165°; N1-C2-C4-S5 -66°; C2-C4-S5-O6 68°; C4-S5-N8-C9 -62°; S5-N8-C9-C10 159°; hydrogen bond N1-H···O6 2.29 Å	0.0
2	H12-N1-C2-O3 -9°; N1-C2-C4-S5 -56°; C2-C4-S5-O6 -169°; C4-S5-N8-C9 -91°; S5-N8-C9-C10 -145°; hydrogen bond N1-H···O7 2.13 Å	1.0
3	H12-N1-C2-O3 -11°; N1-C2-C4-S5 -100°; C2-C4-S5-O6 163°; C4-S5-N8-C9 62°; S5-N8-C9-C10 -97°	1.5
4	H12-N1-C2-O3 170°; N1-C2-C4-S5 50°; C2-C4-S5-O6 66°; C4-S5-N8-C9 -69°; S5-N8-C9-C10 101°; hydrogen bond N1-H···O7 2.12 Å	6.1

CSCc1ncccc1C(=O)O:

conformer	shape	energy above the lowest (kJ/mol)
1	C1-S2-C3-C4 -66°; S2-C3-C4-N5 106°; C8-C9-C10-O11 157°; C9-C10-O12-H21 179°	0.0
2	C1-S2-C3-C4 64°; S2-C3-C4-N5 -110°; C8-C9-C10-O11 25°; C9-C10-O12-H21 -179°	2.7
3	C1-S2-C3-C4 73°; S2-C3-C4-N5 82°; C8-C9-C10-O11 163°; C9-C10-O12-H21 178°	5.8
4	C1-S2-C3-C4 -146°; S2-C3-C4-N5 -106°; C8-C9-C10-O11 -158°; C9-C10-O12-H21 -178°	6.5
5	C1-S2-C3-C4 -55°; S2-C3-C4-N5 99°; C8-C9-C10-O11 37°; C9-C10-O12-H21 4°	7.7

C=C(C)/C=C(/C)C1CC1:

conformer	shape	energy above the lowest (kJ/mol)
1	C1-C2-C4-C5 -43°; C4-C5-C7-C8 -164°	0.0
2	C1-C2-C4-C5 177°; C4-C5-C7-C8 127°	3.9
3	C1-C2-C4-C5 43°; C4-C5-C7-C8 116°	5.4
4	C1-C2-C4-C5 -137°; C4-C5-C7-C8 110°	8.3
5	C1-C2-C4-C5 -168°; C4-C5-C7-C8 70°	8.8